Deprotonation enthalpies of N=C(N)CS (calculated, isolated molecules, 298.15 K, ±1.7 kJ/mol)

ion formed: atom, deprotonation enthalpy (kJ/mol)
- N=C(N)C[S-]: S, 1431.8
- N=C([NH-])CS: N, 1499.8